Effects of one substituent, calculated (gas phase, 298.15 K, ±0.03 eV)

**Addition of methanol to the carbonyl group with CO**

substituent: molecule, product, reaction enthalpy (eV)
- nitro: CC(=O)NCC(=O)c1cccc([N+](=O)[O-])c1, COC(O)(CNC(C)=O)c1cccc([N+](=O)[O-])c1, -0.525
- trifluoromethyl: CC(=O)NCC(=O)c1cccc(C(F)(F)F)c1, COC(O)(CNC(C)=O)c1cccc(C(F)(F)F)c1, -0.490
- ethynyl: C#Cc1cccc(C(=O)CNC(C)=O)c1, C#Cc1cccc(C(O)(CNC(C)=O)OC)c1, -0.444
- H: CC(=O)NCC(=O)c1ccccc1, COC(O)(CNC(C)=O)c1ccccc1, -0.420
- ethyl: CCc1cccc(C(=O)CNC(C)=O)c1, CCc1cccc(C(O)(CNC(C)=O)OC)c1, -0.419
- acetamido: CC(=O)NCC(=O)c1cccc(NC(C)=O)c1, COC(O)(CNC(C)=O)c1cccc(NC(C)=O)c1, -0.416
- dimethylamino: CC(=O)NCC(=O)c1cccc(N(C)C)c1, COC(O)(CNC(C)=O)c1cccc(N(C)C)c1, -0.379
- bromo: CC(=O)NCC(=O)c1cccc(Br)c1, COC(O)(CNC(C)=O)c1cccc(Br)c1, -0.368

**Bond dissociation enthalpy**

substituent: molecule, product, bond dissociation enthalpy (eV)
- acetyl: CC(=O)C(C)(C)CCl, [CH2]C(C)(CCl)C(C)=O + [H], 4.410
- aminomethyl: CC(C)(CN)CCl, [CH2]C(C)(CN)CCl + [H], 4.423
- methyl: CC(C)(C)CCl, [CH2]C(C)(C)CCl + [H], 4.434
- hydroxymethyl: CC(C)(CO)CCl, [CH2]C(C)(CO)CCl + [H], 4.446
- vinyl: C=CC(C)(C)CCl, [CH2]C(C)(C=C)CCl + [H], 4.457
- nitro: CC(C)(CCl)[N+](=O)[O-], [CH2]C(C)(CCl)[N+](=O)[O-] + [H], 4.462
- acetamido: CC(=O)NC(C)(C)CCl, [CH2]C(C)(CCl)NC(C)=O + [H], 4.467
- ethynyl: C#CC(C)(C)CCl, C#CC([CH2])(C)CCl + [H], 4.493